Calculated geometry (isolated molecules, Å, at the energy minimum):

29
C8H16O3SSi
H -1.283 3.434 2.169
C -2.654 0.544 2.733
H 1.147 -0.019 1.525
S 2.286 -2.277 -1.867
H -2.076 0.126 -0.351
H 1.190 -3.974 -3.057
H 0.222 -2.468 -3.055
H -0.073 -1.267 1.756
C 1.214 -2.894 -3.179
H -0.167 2.705 3.323
C 2.289 -0.570 -2.411
O -0.215 -1.029 -1.093
C 0.198 0.090 -1.306
H -3.462 1.246 2.521
H 1.575 1.410 -2.394
C -1.558 1.032 -0.038
H 0.504 -0.321 3.136
H 3.193 -0.357 -2.971
C -0.497 2.687 2.283
H 0.346 2.988 1.660
C 1.412 0.385 -2.092
H 1.659 -2.634 -4.136
H -2.477 0.560 3.809
O -0.377 1.210 -0.866
C 0.241 -0.274 2.077
O 3.652 -2.757 -2.182
H -2.189 1.891 -0.267
Si -1.100 0.988 1.802
H -3.000 -0.456 2.468
SMILES: C[S@@](=O)/C=C\C(=O)OC[Si](C)(C)C